Deprotonation enthalpies of O=C(O)c1cocc1CO (computed, gas phase, 298.15 K, from a machine-learned potential, ±2 kJ/mol):

ion formed: atom | deprotonation enthalpy (kJ/mol)
O=C([O-])c1cocc1CO: O | 1384